# Computed geometry (isolated molecules, Å, at the energy minimum)

## CNC[C@H](C)O[C@@H]1CC[C@H](S(C)(=O)=O)OC[C@H]1S, C11H23NO4S2

41
CNC[C@H](C)O[C@@H]1CC[C@H](S(C)(=O)=O)OC[C@H]1S
H 3.21 3.68 -3.25
C 1.45 0.38 0.73
H -3.26 0.11 0.92
H 0.74 -0.39 -3.22
C 0.84 -1.18 -1.23
H -1.69 -4.46 3.04
H -2.18 1.30 1.64
H 0.04 -1.87 -1.50
H -3.21 -1.97 3.12
C 0.76 -0.01 -2.20
H 2.92 2.17 -1.05
O 1.92 0.82 -2.13
C -2.54 0.28 1.72
O 1.43 4.49 -1.27
S 2.37 -2.13 -1.44
H 2.11 2.56 -4.12
H -3.09 -4.11 4.04
C 2.19 3.48 -3.55
H -0.15 0.57 -2.03
H 1.78 4.32 -4.11
C -1.39 -0.69 1.57
H 1.27 0.48 1.80
H -3.28 -4.30 2.29
C -2.63 -3.91 3.08
H 1.39 2.54 0.70
N -2.35 -2.49 2.95
C -1.83 -2.14 1.64
C 0.59 -0.78 0.23
H 0.05 1.77 -0.12
O -0.79 -0.44 0.30
C 1.12 1.71 0.05
H 0.80 -1.66 0.84
H 3.18 -1.07 -1.56
H -0.97 -2.79 1.45
H -3.03 0.16 2.68
C 1.88 1.91 -1.25
H -0.66 -0.52 2.37
S 1.19 3.35 -2.10
H 2.51 0.12 0.62
O -0.15 3.02 -2.51
H -2.55 -2.32 0.83

Rotational constants (GHz): 0.572, 0.178, 0.148

## C=Cc1ccnc(/C=C(/[C@H]2CCCN2)P(C)C)c1C#CC1CSC1, C20H25N2PS

49
C=Cc1ccnc(/C=C(/[C@H]2CCCN2)P(C)C)c1C#CC1CSC1
H -4.55 1.65 0.19
C 1.77 0.58 1.71
H 1.25 1.68 4.08
H 1.71 -1.97 -4.16
H 2.97 3.10 3.30
H -3.55 -0.58 -3.16
H 0.21 2.93 3.37
S -2.96 0.91 2.94
H -0.19 0.64 0.10
C 2.26 -2.97 -0.15
H 1.74 -3.06 -1.10
C -4.07 0.13 1.72
C 0.22 -0.58 -1.62
C 1.65 -0.24 0.45
H 4.31 -0.74 2.04
C -1.11 -0.48 -2.10
C -0.38 -1.49 -4.13
C -2.80 -0.85 -3.89
H 3.14 -2.03 2.38
C -2.86 2.09 1.54
H -3.37 3.03 1.77
H 4.62 -2.37 1.47
H -1.84 2.28 1.22
H 1.99 3.73 1.99
C 2.78 1.74 1.58
C 0.99 2.20 3.15
C 0.89 -1.55 -3.59
C 2.24 2.83 2.54
C -1.42 -0.94 -3.39
H 2.77 2.10 0.55
C 0.54 -0.04 -0.30
C -3.68 1.15 0.62
H -0.55 -1.88 -5.13
N 1.20 -1.11 -2.36
H -0.16 0.64 2.44
C -2.11 0.08 -1.24
H 2.11 -0.07 2.53
H -5.11 0.19 2.01
H -3.81 -0.90 1.48
P 3.06 -1.32 -0.01
H 3.05 -3.72 -0.11
H 3.79 1.43 1.82
H 1.56 -3.15 0.67
N 0.55 1.28 2.11
H -2.46 -1.29 -5.94
C -2.87 0.57 -0.44
C -3.17 -1.05 -5.16
C 3.84 -1.63 1.64
H -4.21 -0.96 -5.45

Rotational constants (GHz): 0.205, 0.179, 0.108